Conformers, computed (isolated molecules, atoms numbered as in the SMILES, hydrogens last, ±0.004 eV):

**CCCOC(=O)NCS**

conformer	shape	relative energy (eV)
1	C1-C2-C3-O4 176°; C2-C3-O4-C5 82°; C3-O4-C5-O6 2°; O4-C5-N7-C8 168°; C5-N7-C8-S9 -73°	0.000
2	C1-C2-C3-O4 64°; C2-C3-O4-C5 -175°; C3-O4-C5-O6 1°; O4-C5-N7-C8 -167°; C5-N7-C8-S9 73°	0.004
3	C1-C2-C3-O4 -178°; C2-C3-O4-C5 -83°; C3-O4-C5-O6 0°; O4-C5-N7-C8 -165°; C5-N7-C8-S9 78°	0.059
4	C1-C2-C3-O4 62°; C2-C3-O4-C5 -179°; C3-O4-C5-O6 1°; O4-C5-N7-C8 -16°; C5-N7-C8-S9 -75°	0.071
5	C1-C2-C3-O4 -63°; C2-C3-O4-C5 -86°; C3-O4-C5-O6 2°; O4-C5-N7-C8 -15°; C5-N7-C8-S9 -77°	0.083

**CCCOC(=O)NCc1ccccc1**

conformer	shape	relative energy (eV)
1	C1-C2-C3-O4 -59°; C2-C3-O4-C5 -81°; C3-O4-C5-O6 -3°; O4-C5-N7-C8 -168°; C5-N7-C8-C9 86°	0.000
2	C1-C2-C3-O4 59°; C2-C3-O4-C5 83°; C3-O4-C5-O6 2°; O4-C5-N7-C8 169°; C5-N7-C8-C9 -89°	0.000
3	C1-C2-C3-O4 178°; C2-C3-O4-C5 83°; C3-O4-C5-O6 3°; O4-C5-N7-C8 -168°; C5-N7-C8-C9 87°	0.001
4	C1-C2-C3-O4 63°; C2-C3-O4-C5 179°; C3-O4-C5-O6 0°; O4-C5-N7-C8 169°; C5-N7-C8-C9 -87°	0.006
5	C1-C2-C3-O4 -64°; C2-C3-O4-C5 104°; C3-O4-C5-O6 4°; O4-C5-N7-C8 -168°; C5-N7-C8-C9 87°	0.014

**CCNC(=O)OCC(=O)O**

conformer	shape	relative energy (eV)
1	C1-C2-N3-C4 -80°; C2-N3-C4-O5 -4°; N3-C4-O6-C7 174°; C4-O6-C7-C8 -74°; O6-C7-C8-O9 -6°	0.000
2	C1-C2-N3-C4 -161°; C2-N3-C4-O5 11°; N3-C4-O6-C7 174°; C4-O6-C7-C8 -73°; O6-C7-C8-O9 -5°	0.012
3	C1-C2-N3-C4 -81°; C2-N3-C4-O5 -10°; N3-C4-O6-C7 170°; C4-O6-C7-C8 82°; O6-C7-C8-O9 123°; hydrogen bond O10-H···O5 1.76 Å	0.018
4	C1-C2-N3-C4 -85°; C2-N3-C4-O5 -1°; N3-C4-O6-C7 -171°; C4-O6-C7-C8 -82°; O6-C7-C8-O9 -123°; hydrogen bond O10-H···O5 1.76 Å	0.020
5	C1-C2-N3-C4 80°; C2-N3-C4-O5 10°; N3-C4-O6-C7 179°; C4-O6-C7-C8 -70°; O6-C7-C8-O9 168°	0.025

**CCNC(=O)OCC1CC1**

conformer	shape	relative energy (eV)
1	C1-C2-N3-C4 -78°; C2-N3-C4-O5 -9°; N3-C4-O6-C7 -177°; C4-O6-C7-C8 94°; O6-C7-C8-C9 -153°	0.000
2	C1-C2-N3-C4 -78°; C2-N3-C4-O5 -10°; N3-C4-O6-C7 -180°; C4-O6-C7-C8 78°; O6-C7-C8-C9 77°	0.009
3	C1-C2-N3-C4 81°; C2-N3-C4-O5 11°; N3-C4-O6-C7 -176°; C4-O6-C7-C8 79°; O6-C7-C8-C9 77°	0.010
4	C1-C2-N3-C4 -79°; C2-N3-C4-O5 -9°; N3-C4-O6-C7 177°; C4-O6-C7-C8 -179°; O6-C7-C8-C9 -152°	0.024
5	C1-C2-N3-C4 78°; C2-N3-C4-O5 10°; N3-C4-O6-C7 -179°; C4-O6-C7-C8 -179°; O6-C7-C8-C9 -151°	0.024

**CCNC(=O)OC[N+](=O)[O-]**

conformer	shape	relative energy (eV)
1	C1-C2-N3-C4 -79°; C2-N3-C4-O5 -10°; N3-C4-O6-C7 -171°; C4-O6-C7-N8 80°; O6-C7-N8-O9 173°	0.000
2	C1-C2-N3-C4 -83°; C2-N3-C4-O5 -10°; N3-C4-O6-C7 -173°; C4-O6-C7-N8 80°; O6-C7-N8-O9 -5°	0.001
3	C1-C2-N3-C4 -157°; C2-N3-C4-O5 8°; N3-C4-O6-C7 173°; C4-O6-C7-N8 -81°; O6-C7-N8-O9 5°	0.027
4	C1-C2-N3-C4 -159°; C2-N3-C4-O5 1°; N3-C4-O6-C7 -171°; C4-O6-C7-N8 81°; O6-C7-N8-O9 174°	0.033
5	C1-C2-N3-C4 -76°; C2-N3-C4-O5 168°; N3-C4-O6-C7 173°; C4-O6-C7-N8 -82°; O6-C7-N8-O9 5°	0.059

**CCOC(=O)NCBr**

conformer	shape	relative energy (eV)
1	C1-C2-O3-C4 -82°; C2-O3-C4-O5 -2°; O3-C4-N6-C7 -167°; C4-N6-C7-Br8 83°	0.000
2	C1-C2-O3-C4 84°; C2-O3-C4-O5 3°; O3-C4-N6-C7 -166°; C4-N6-C7-Br8 84°	0.004
3	C1-C2-O3-C4 176°; C2-O3-C4-O5 0°; O3-C4-N6-C7 166°; C4-N6-C7-Br8 -84°	0.006
4	C1-C2-O3-C4 -81°; C2-O3-C4-O5 -4°; O3-C4-N6-C7 -17°; C4-N6-C7-Br8 -76°	0.044
5	C1-C2-O3-C4 178°; C2-O3-C4-O5 1°; O3-C4-N6-C7 17°; C4-N6-C7-Br8 76°	0.048